Bond strengths of OC1CSCS1, computed (gas phase, 298.15 K, from a machine-learned potential, ±1.8 kJ/mol)

bond,radicals formed,bond dissociation enthalpy (kJ/mol)
O-H,[O]C1CSCS1 + hydrogen atom ([H]),440.0
C-H,O[C]1CSCS1 + hydrogen atom ([H]),392.0
C-H,OC1[CH]SCS1 + hydrogen atom ([H]),391.5
C-O,hydroxyl radical ([OH]) + [CH]1CSCS1,377.7
C-H,OC1CS[CH]S1 + hydrogen atom ([H]),367.3